# Computed bond dissociation enthalpies of CC(C)CN=CCBr (isolated molecules, 298.15 K, from a machine-learned potential, ±0.5 kcal/mol)

bond  radicals formed                           bond dissociation enthalpy (kcal/mol)
C-Br  [CH2]C=NCC(C)C + [Br] (bromine atom)      58.6
C-C   C[CH]C (isopropyl radical) + [CH2]N=CCBr  76.0
C-N   [CH2]C(C)C + [N]=CCBr                     77.6
C-H   CC(C)[CH]N=CCBr + [H] (hydrogen atom)     85.0
C-H   CC(C)CN=C[CH]Br + [H] (hydrogen atom)     88.3
C-C   [CH]=NCC(C)C + [CH2]Br                    88.9
C-C   [CH3] (methyl radical) + C[CH]CN=CCBr     89.5
C-H   C[C](C)CN=CCBr + [H] (hydrogen atom)      97.1
C-H   CC(C)CN=[C]CBr + [H] (hydrogen atom)      98.8
C-H   [CH2]C(C)CN=CCBr + [H] (hydrogen atom)    101.8